Computed conformers (gas phase, atoms numbered as in the SMILES, hydrogens last, ±0.4 kJ/mol)

**CO/C=C/C(=O)CCOC**

| conformer | shape | energy above the lowest (kJ/mol) |
| --- | --- | --- |
| 1 | C1-O2-C3-C4 0°; C3-C4-C5-O6 0°; C4-C5-C7-C8 -180°; C5-C7-C8-O9 180°; C7-C8-O9-C10 -180° | 0.00 |
| 2 | C1-O2-C3-C4 1°; C3-C4-C5-O6 5°; C4-C5-C7-C8 -88°; C5-C7-C8-O9 67°; C7-C8-O9-C10 -179° | 2.29 |
| 3 | C1-O2-C3-C4 -1°; C3-C4-C5-O6 -5°; C4-C5-C7-C8 -57°; C5-C7-C8-O9 -58°; C7-C8-O9-C10 179° | 7.21 |
| 4 | C1-O2-C3-C4 0°; C3-C4-C5-O6 179°; C4-C5-C7-C8 176°; C5-C7-C8-O9 -177°; C7-C8-O9-C10 -79° | 7.29 |
| 5 | C1-O2-C3-C4 179°; C3-C4-C5-O6 -1°; C4-C5-C7-C8 -179°; C5-C7-C8-O9 180°; C7-C8-O9-C10 -180° | 7.79 |

**CO/C=C\C(=O)CCOC**

| conformer | shape | energy above the lowest (kJ/mol) |
| --- | --- | --- |
| 1 | C1-O2-C3-C4 174°; C3-C4-C5-O6 173°; C4-C5-C7-C8 -167°; C5-C7-C8-O9 75°; C7-C8-O9-C10 -169° | 0.00 |
| 2 | C1-O2-C3-C4 -174°; C3-C4-C5-O6 180°; C4-C5-C7-C8 -80°; C5-C7-C8-O9 175°; C7-C8-O9-C10 180° | 1.63 |
| 3 | C1-O2-C3-C4 174°; C3-C4-C5-O6 170°; C4-C5-C7-C8 -71°; C5-C7-C8-O9 -49°; C7-C8-O9-C10 -65° | 2.90 |
| 4 | C1-O2-C3-C4 -179°; C3-C4-C5-O6 -179°; C4-C5-C7-C8 179°; C5-C7-C8-O9 -176°; C7-C8-O9-C10 -75° | 3.28 |